# Bond lengths and angles, calculated (isolated molecules, atoms numbered as in the SMILES, hydrogens last)

## CO[C@@H]1C[C@@H]2CSN([Si](C)(C)C)[C@@H]2[C@@H]1NC(C)=O

| bond | length (Å) |
| --- | --- |
| C1-O2 | 1.409 |
| O2-C3 | 1.417 |
| C3-C4 | 1.527 |
| C4-C5 | 1.532 |
| C5-C6 | 1.545 |
| C6-S7 | 1.820 |
| S7-N8 | 1.709 |
| N8-Si9 | 1.750 |
| Si9-C10 | 1.860 |
| Si9-C11 | 1.870 |
| Si9-C12 | 1.861 |
| N8-C13 | 1.447 |
| C13-C14 | 1.571 |
| C14-N15 | 1.433 |
| N15-C16 | 1.358 |
| C16-C17 | 1.508 |
| C16=O18 | 1.222 |
| C14-C3 | 1.533 |
| C13-C5 | 1.555 |
| C1-H19 | 1.093 |
| C1-H20 | 1.094 |
| C1-H21 | 1.086 |
| C3-H22 | 1.095 |
| C4-H23 | 1.089 |
| C4-H24 | 1.092 |
| C5-H25 | 1.090 |
| C6-H26 | 1.088 |
| C6-H27 | 1.088 |
| C10-H28 | 1.091 |
| C10-H29 | 1.091 |
| C10-H30 | 1.091 |
| C11-H31 | 1.092 |
| C11-H32 | 1.092 |
| C11-H33 | 1.092 |
| C12-H34 | 1.092 |
| C12-H35 | 1.091 |
| C12-H36 | 1.091 |
| C13-H37 | 1.089 |
| C14-H38 | 1.089 |
| N15-H39 | 1.007 |
| C17-H40 | 1.088 |
| C17-H41 | 1.088 |
| C17-H42 | 1.088 |

| angle | value (degrees) |
| --- | --- |
| C1-O2-C3 | 112.7 |
| O2-C3-C4 | 112.0 |
| O2-C3-C14 | 109.2 |
| C4-C3-C14 | 103.4 |
| C3-C4-C5 | 105.3 |
| C4-C5-C6 | 115.1 |
| C4-C5-C13 | 104.5 |
| C6-C5-C13 | 107.8 |
| C5-C6-S7 | 106.3 |
| C6-S7-N8 | 93.2 |
| S7-N8-Si9 | 117.6 |
| S7-N8-C13 | 107.5 |
| Si9-N8-C13 | 122.4 |
| N8-Si9-C10 | 107.1 |

## CO[C@@H]1C[C@H]2CSN([Si](C)(C)C)[C@@H]2[C@@H]1NC(C)=O

| bond | length (Å) |
| --- | --- |
| C1-O2 | 1.419 |
| O2-C3 | 1.399 |
| C3-C4 | 1.552 |
| C4-C5 | 1.521 |
| C5-C6 | 1.512 |
| C6-S7 | 1.832 |
| S7-N8 | 1.775 |
| N8-Si9 | 1.760 |
| Si9-C10 | 1.867 |
| Si9-C11 | 1.860 |
| Si9-C12 | 1.860 |
| N8-C13 | 1.451 |
| C13-C14 | 1.527 |
| C14-N15 | 1.440 |
| N15-C16 | 1.357 |
| C16-C17 | 1.508 |
| C16=O18 | 1.222 |
| C14-C3 | 1.577 |
| C13-C5 | 1.520 |
| C1-H19 | 1.086 |
| C1-H20 | 1.090 |
| C1-H21 | 1.094 |
| C3-H22 | 1.097 |
| C4-H23 | 1.091 |
| C4-H24 | 1.087 |
| C5-H25 | 1.094 |
| C6-H26 | 1.087 |
| C6-H27 | 1.089 |
| C10-H28 | 1.091 |
| C10-H29 | 1.091 |
| C10-H30 | 1.092 |
| C11-H31 | 1.091 |
| C11-H32 | 1.092 |
| C11-H33 | 1.090 |
| C12-H34 | 1.092 |
| C12-H35 | 1.091 |
| C12-H36 | 1.090 |
| C13-H37 | 1.104 |
| C14-H38 | 1.088 |
| N15-H39 | 1.005 |
| C17-H40 | 1.089 |
| C17-H41 | 1.088 |
| C17-H42 | 1.086 |

| angle | value (degrees) |
| --- | --- |
| C1-O2-C3 | 112.9 |
| O2-C3-C4 | 109.2 |
| O2-C3-C14 | 114.5 |
| C4-C3-C14 | 106.7 |
| C3-C4-C5 | 104.5 |
| C4-C5-C6 | 123.0 |
| C4-C5-C13 | 102.8 |
| C6-C5-C13 | 104.4 |
| C5-C6-S7 | 102.7 |
| C6-S7-N8 | 95.0 |
| S7-N8-Si9 | 113.5 |
| S7-N8-C13 | 105.3 |
| Si9-N8-C13 | 120.4 |
| N8-Si9-C10 | 110.5 |

## CO[C@@H]1C[C@@H]2NCN[C@@](NN)(C(F)(F)F)[C@@H]2N1

| bond | length (Å) |
| --- | --- |
| C1-O2 | 1.413 |
| O2-C3 | 1.421 |
| C3-C4 | 1.533 |
| C4-C5 | 1.522 |
| C5-N6 | 1.458 |
| N6-C7 | 1.438 |
| C7-N8 | 1.471 |
| N8-C9 | 1.445 |
| C9-N10 | 1.465 |
| N10-N11 | 1.417 |
| C9-C12 | 1.546 |
| C12-F13 | 1.332 |
| C12-F14 | 1.339 |
| C12-F15 | 1.343 |
| C9-C16 | 1.540 |
| C16-N17 | 1.471 |
| N17-C3 | 1.455 |
| C16-C5 | 1.542 |
| C1-H18 | 1.093 |
| C1-H19 | 1.085 |
| C1-H20 | 1.093 |
| C3-H21 | 1.095 |
| C4-H22 | 1.090 |
| C4-H23 | 1.088 |
| C5-H24 | 1.089 |
| N6-H25 | 1.014 |
| C7-H26 | 1.088 |
| C7-H27 | 1.093 |
| N8-H28 | 1.013 |
| N10-H29 | 1.010 |
| N11-H30 | 1.008 |
| N11-H31 | 1.016 |
| C16-H32 | 1.095 |
| N17-H33 | 1.013 |

| angle | value (degrees) |
| --- | --- |
| C1-O2-C3 | 112.7 |
| O2-C3-C4 | 112.4 |
| O2-C3-N17 | 107.5 |
| C4-C3-N17 | 105.4 |
| C3-C4-C5 | 103.3 |
| C4-C5-N6 | 110.2 |
| C4-C5-C16 | 100.2 |
| N6-C5-C16 | 113.2 |
| C5-N6-C7 | 111.3 |
| N6-C7-N8 | 111.5 |
| C7-N8-C9 | 115.8 |
| N8-C9-N10 | 105.0 |
| N8-C9-C12 | 111.9 |
| N8-C9-C16 | 109.6 |

## CO[C@@H]1C[C@@H]2NCN[C@](NN)(C(F)(F)F)[C@H]2N1

| bond | length (Å) |
| --- | --- |
| C1-O2 | 1.411 |
| O2-C3 | 1.420 |
| C3-C4 | 1.541 |
| C4-C5 | 1.522 |
| C5-N6 | 1.448 |
| N6-C7 | 1.466 |
| C7-N8 | 1.450 |
| N8-C9 | 1.470 |
| C9-N10 | 1.445 |
| N10-N11 | 1.423 |
| C9-C12 | 1.536 |
| C12-F13 | 1.336 |
| C12-F14 | 1.332 |
| C12-F15 | 1.344 |
| C9-C16 | 1.532 |
| C16-N17 | 1.453 |
| N17-C3 | 1.456 |
| C16-C5 | 1.522 |
| C1-H18 | 1.094 |
| C1-H19 | 1.086 |
| C1-H20 | 1.094 |
| C3-H21 | 1.093 |
| C4-H22 | 1.089 |
| C4-H23 | 1.087 |
| C5-H24 | 1.101 |
| N6-H25 | 1.013 |
| C7-H26 | 1.099 |
| C7-H27 | 1.087 |
| N8-H28 | 1.012 |
| N10-H29 | 1.007 |
| N11-H30 | 1.016 |
| N11-H31 | 1.011 |
| C16-H32 | 1.098 |
| N17-H33 | 1.010 |

| angle | value (degrees) |
| --- | --- |
| C1-O2-C3 | 112.8 |
| O2-C3-C4 | 106.7 |
| O2-C3-N17 | 114.3 |
| C4-C3-N17 | 104.4 |
| C3-C4-C5 | 103.8 |
| C4-C5-N6 | 118.6 |
| C4-C5-C16 | 101.0 |
| N6-C5-C16 | 109.4 |
| C5-N6-C7 | 106.5 |
| N6-C7-N8 | 112.2 |
| C7-N8-C9 | 114.7 |
| N8-C9-N10 | 113.8 |
| N8-C9-C12 | 106.5 |
| N8-C9-C16 | 108.9 |

## CO[C@@H]1C[C@@H]2O[C@@](Br)(OC(F)(F)F)[C@H]2[C@@](NN)(C(=O)O)[C@@H]1N

| bond | length (Å) |
| --- | --- |
| C1-O2 | 1.415 |
| O2-C3 | 1.415 |
| C3-C4 | 1.542 |
| C4-C5 | 1.496 |
| C5-O6 | 1.478 |
| O6-C7 | 1.404 |
| C7-Br8 | 1.948 |
| C7-O9 | 1.402 |
| O9-C10 | 1.363 |
| C10-F11 | 1.319 |
| C10-F12 | 1.327 |
| C10-F13 | 1.325 |
| C7-C14 | 1.523 |
| C14-C15 | 1.515 |
| C15-N16 | 1.466 |
| N16-N17 | 1.438 |
| C15-C18 | 1.537 |
| C18=O19 | 1.207 |
| C18-O20 | 1.322 |
| C15-C21 | 1.573 |
| C21-N22 | 1.464 |
| C21-C3 | 1.565 |
| C14-C5 | 1.512 |
| C1-H23 | 1.092 |
| C1-H24 | 1.093 |
| C1-H25 | 1.086 |
| C3-H26 | 1.091 |
| C4-H27 | 1.090 |
| C4-H28 | 1.088 |
| C5-H29 | 1.090 |
| C14-H30 | 1.092 |
| N16-H31 | 1.015 |
| N17-H32 | 1.010 |
| N17-H33 | 1.018 |
| O20-H34 | 0.989 |
| C21-H35 | 1.092 |
| N22-H36 | 1.013 |
| N22-H37 | 1.011 |

| angle | value (degrees) |
| --- | --- |
| C1-O2-C3 | 113.5 |
| O2-C3-C4 | 106.0 |
| O2-C3-C21 | 109.7 |
| C4-C3-C21 | 116.2 |
| C3-C4-C5 | 102.7 |
| C4-C5-O6 | 124.5 |
| C4-C5-C14 | 110.1 |
| O6-C5-C14 | 88.7 |
| C5-O6-C7 | 88.6 |
| O6-C7-Br8 | 112.2 |
| O6-C7-O9 | 114.4 |
| O6-C7-C14 | 91.1 |
| Br8-C7-O9 | 109.5 |
| Br8-C7-C14 | 116.7 |